## Enthalpies of isomers (computed, isolated molecules, 298.15 K)

### C11H13F3O5S (±1.3 kJ/mol)

| isomer | enthalpy above the lowest of these (kJ/mol) |
| --- | --- |
| O=C[C@@H]1C[C@@H](OCOC(F)(F)F)[C@]2(CO)CO[C@@H]3S[C@@]132 | 0 |
| O=C[C@@H]1C[C@@H](OCOC(F)(F)F)[C@@]2(CO)CO[C@H]3S[C@]132 | 11 |

### C15H19ClN6O (±1.4 kJ/mol)

| isomer | enthalpy above the lowest of these (kJ/mol) |
| --- | --- |
| O=C(Nc1ncn[nH]1)N[C@@H]1C[C@H](Cl)C[C@@H](Nc2ccccc2)C1 | 0 |
| O=C(Nc1ncn[nH]1)N[C@@H]1C[C@@H](Cl)C[C@H](Nc2ccccc2)C1 | 1 |
| O=C(Nc1ncn[nH]1)N[C@@H]1C[C@H](Cl)C[C@H](Nc2ccccc2)C1 | 2 |
| O=C(Nc1ncn[nH]1)N[C@@H]1C[C@@H](Cl)C[C@@H](Nc2ccccc2)C1 | 5 |

### C17H28N6O (±1.4 kJ/mol)

| isomer | enthalpy above the lowest of these (kJ/mol) |
| --- | --- |
| CN(C)[C@@H]1C[N@@]1Cc1n[nH]nc1CC(=O)[C@H]1CN[C@@H]2CCCC[C@H]12 | 0 |
| CN(C)[C@@H]1C[N@@]1Cc1n[nH]nc1CC(=O)[C@@H]1CN[C@@H]2CCCC[C@H]21 | 2 |
| CN(C)[C@@H]1C[N@]1Cc1n[nH]nc1CC(=O)[C@@H]1CN[C@@H]2CCCC[C@@H]21 | 2 |
| CN(C)[C@@H]1C[N@@]1Cc1n[nH]nc1CC(=O)[C@H]1CN[C@@H]2CCCC[C@@H]12 | 3 |

### C3H7FO3Si (±1.5 kJ/mol)

| isomer | enthalpy above the lowest of these (kJ/mol) |
| --- | --- |
| O=C(O)CCO[SiH2]F | 0 |
| O=C(OCF)OC[SiH3] | 355 |

### C13H17ClN6OS3 (±1.4 kJ/mol)

| isomer | enthalpy above the lowest of these (kJ/mol) |
| --- | --- |
| C[C@@H]1SC[C@@H]([C@](C)(CCl)C/N=N/c2cncs2)[C@H]1Oc1nnns1 | 0 |
| C[C@@H]1SC[C@@H]([C@@](C)(CCl)C/N=N/c2cncs2)[C@H]1Oc1nnns1 | 6 |

### C5H11N2O2P (±1.9 kJ/mol)

| isomer | enthalpy above the lowest of these (kJ/mol) |
| --- | --- |
| CC(=O)NC(=O)NP(C)C | 0 |
| CC(=O)NC[P@@H]NC(C)=O | 68 |
| C/N=C(/CP(C)C)[N+](=O)[O-] | 479 |

### C5H8F3NO3S (±2 kJ/mol)

| isomer | enthalpy above the lowest of these (kJ/mol) |
| --- | --- |
| CS(=O)(=O)CNC(=O)CC(F)(F)F | 0 |
| CC(=O)CS(=O)(=O)NCC(F)(F)F | 45 |
| CS(=O)(=O)CC(=N)OCC(F)(F)F | 79 |
| C/N=C(\CS(C)(=O)=O)OC(F)(F)F | 97 |

### C8H9NO3 (±0.9 kJ/mol)

| isomer | enthalpy above the lowest of these (kJ/mol) |
| --- | --- |
| C=CO[C@@H](C#N)/C=C\OC(C)=O | 0 |
| C=CO[C@@H](C#N)/C=C/OC(C)=O | 0 |